Conformers, calculated (gas phase, atoms numbered as in the SMILES, hydrogens last, machine-learned potential, ±0.1 kcal/mol):

**C[C@@]1(/C=N\O)CSC[C@@H]2CNC[C@H](NCc3ccccc3)[C@H]21**

conformer,shape,energy above the lowest (kcal/mol)
1,C1-C2-C3-N4 173°; C3-N4-O5-H27 -180°; C12-C13-N14-C15 -54°; C13-N14-C15-C16 170°; N14-C15-C16-C17 81°,0.00
2,C1-C2-C3-N4 172°; C3-N4-O5-H27 179°; C12-C13-N14-C15 90°; C13-N14-C15-C16 66°; N14-C15-C16-C17 78°,0.99
3,C1-C2-C3-N4 47°; C3-N4-O5-H27 179°; C12-C13-N14-C15 -51°; C13-N14-C15-C16 -180°; N14-C15-C16-C17 37°,1.68
4,C1-C2-C3-N4 -25°; C3-N4-O5-H27 -180°; C12-C13-N14-C15 176°; C13-N14-C15-C16 -180°; N14-C15-C16-C17 34°,1.74

**CC(=O)N/C=C(/C)c1ccc(C#N)cc1**

conformer,shape,energy above the lowest (kcal/mol)
1,C1-C2-N4-C5 176°; C2-N4-C5-C6 179°; C5-C6-C8-C9 -53°,0.00
2,C1-C2-N4-C5 -1°; C2-N4-C5-C6 177°; C5-C6-C8-C9 -50°,1.94

**C=C[C@@H](OC#N)c1ccc(C#N)cc1**

conformer,shape,energy above the lowest (kcal/mol)
1,C1-C2-C3-O4 111°; C2-C3-O4-C5 -65°; C2-C3-C7-C8 97°,0.00
2,C1-C2-C3-O4 -133°; C2-C3-O4-C5 -170°; C2-C3-C7-C8 108°,0.11
3,C1-C2-C3-O4 120°; C2-C3-O4-C5 -175°; C2-C3-C7-C8 105°,0.39
4,C1-C2-C3-O4 3°; C2-C3-O4-C5 73°; C2-C3-C7-C8 146°,0.48
5,C1-C2-C3-O4 116°; C2-C3-O4-C5 61°; C2-C3-C7-C8 -43°,0.72

**COC(=O)[C@@H]1N[C@@H](S(=O)(=O)Nc2ccc(O)cc2)CCO1**

conformer,shape,energy above the lowest (kcal/mol)
1,C1-O2-C3-O4 2°; O2-C3-C5-N6 -156°; N6-C7-S8-O9 56°; C7-S8-N11-C12 -59°; S8-N11-C12-C13 111°; C3 on C5 equatorial; S8 on C7 axial,0.00
2,C1-O2-C3-O4 -2°; O2-C3-C5-N6 69°; N6-C7-S8-O9 51°; C7-S8-N11-C12 -59°; S8-N11-C12-C13 117°,4.58
3,C1-O2-C3-O4 2°; O2-C3-C5-N6 -153°; N6-C7-S8-O9 -58°; C7-S8-N11-C12 56°; S8-N11-C12-C13 -123°; C3 on C5 equatorial; S8 on C7 axial,5.02
4,C1-O2-C3-O4 2°; O2-C3-C5-N6 -151°; N6-C7-S8-O9 50°; C7-S8-N11-C12 71°; S8-N11-C12-C13 -113°,6.48
5,C1-O2-C3-O4 0°; O2-C3-C5-N6 43°; N6-C7-S8-O9 -55°; C7-S8-N11-C12 85°; S8-N11-C12-C13 71°; C3 on C5 equatorial; S8 on C7 axial,8.16